**Computed bonds broken and formed (gas phase, 298.15 K, bond dissociation enthalpies in kJ/mol, from a machine-learned potential, ±3 kJ/mol)**

CC(=O)c1cccc2cc(C(C)(C)C)[nH]c12 + S (hydrogen sulfide) -> CC(C)(C)S + CC(=O)c1cccc2cc[nH]c12: ΔH 29.5 kJ/mol
  broken: C-C in CC(=O)c1cccc2cc(C(C)(C)C)[nH]c12 453.3, S-H in S (hydrogen sulfide) 380.5
  formed: C-S in CC(C)(C)S 305.4, C-H in CC(=O)c1cccc2cc[nH]c12 498.9

CC(=O)c1cccc2cc(C3CC3)[nH]c12 + OO (hydrogen peroxide) -> CO (methanol) + O=C(O)c1cccc2cc(C3CC3)[nH]c12: ΔH -274.1 kJ/mol
  broken: C-C in CC(=O)c1cccc2cc(C3CC3)[nH]c12 361.2, O-O in OO (hydrogen peroxide) 209.5
  formed: C-O in CO (methanol) 384.1, C-O in O=C(O)c1cccc2cc(C3CC3)[nH]c12 460.7

CC(=O)c1cccc2cc(C=O)[nH]c12 + C (methane) -> CC(=O)c1cccc2cc(C)[nH]c12 + C=O (formaldehyde): ΔH 51.2 kJ/mol
  broken: C-C in CC(=O)c1cccc2cc(C=O)[nH]c12 449.1, C-H in C (methane) 438.0
  formed: C-C in CC(=O)c1cccc2cc(C)[nH]c12 467.4, C-H in C=O (formaldehyde) 368.5